## Computed enthalpies of homolysis of CSC(NC(C)=O)Sc1nnco1 (gas phase, 298.15 K, from a machine-learned potential, ±2 kJ/mol)

bond: radicals formed; enthalpy of homolysis (kJ/mol)
- C-S: [CH3] + CC(=O)NC([S])Sc1nnco1; 307.2
- C-S: C[S] + CC(=O)N[CH]Sc1nnco1; 266.0
- C-N: CS[CH]Sc1nnco1 + CC([NH])=O; 368.2
- C-N: CSC([NH])Sc1nnco1 + C[C]=O; 402.9
- C-C: CSC(N[C]=O)Sc1nnco1 + [CH3]; 376.2
- C-S: CS[CH]NC(C)=O + [S]c1nnco1; 262.0
- C-S: CSC([S])NC(C)=O + [c]1nnco1; 394.4
- C-H: [CH2]SC(NC(C)=O)Sc1nnco1 + [H]; 397.3
- C-H: CS[C](NC(C)=O)Sc1nnco1 + [H]; 375.2
- N-H: CSC([N]C(C)=O)Sc1nnco1 + [H]; 448.5
- C-H: [CH2]C(=O)NC(SC)Sc1nnco1 + [H]; 411.4
- C-H: CSC(NC(C)=O)Sc1nn[c]o1 + [H]; 507.4